# Electron affinities of radicals (calculated, isolated molecules, 298.15 K, ±0.02 eV)

radical,anion,electron affinity (eV)
N#C[CH]C(=O)C(=O)CC(F)(F)F,N#C[CH-]C(=O)C(=O)CC(F)(F)F,3.649
N#CCC(=O)C(=O)[CH]C(F)(F)F,N#CCC(=O)C(=O)[CH-]C(F)(F)F,3.709